Geometry, computed (gas phase, Å, at the energy minimum)

22
C7H11F3O
H -2.457 0.642 -1.390
H 0.234 -2.001 -1.059
C 0.345 -0.417 0.415
C -1.026 0.150 0.127
F 2.836 2.217 -0.382
H 0.517 -0.370 1.492
C 0.378 -1.899 0.023
O -0.571 -2.662 0.733
H -1.170 -0.430 -1.946
H 1.354 -2.317 0.269
C 1.493 0.298 -0.296
H -0.842 1.278 -1.691
C 1.733 1.705 0.181
H 1.334 0.344 -1.373
H -1.617 0.148 2.152
F 1.906 1.761 1.507
H -2.901 0.686 0.934
C -1.395 0.422 -1.303
C -1.897 0.330 1.123
F 0.723 2.531 -0.119
H 2.423 -0.244 -0.124
H -1.399 -2.171 0.729
SMILES: C=C(C)[C@@H](CO)CC(F)(F)F

18
C5H9FO3
F 3.215 -0.493 0.660
H 2.665 -1.381 -1.055
H 1.609 1.358 -0.222
H -3.271 1.206 -0.336
C 0.378 -0.363 0.013
H -3.790 0.610 1.260
C 1.481 0.384 -0.691
H -2.639 1.965 1.117
H 1.181 0.537 -1.728
O -0.765 0.521 0.021
O 0.105 -1.526 -0.688
H 3.558 0.152 -1.210
H 0.622 -0.577 1.054
C -2.963 1.018 0.691
O -1.840 -1.043 1.219
H -0.501 -2.038 -0.141
C -1.826 0.045 0.693
C 2.783 -0.376 -0.657
SMILES: CC(=O)O[C@@H](O)CCF

32
C14H16O2
C 1.252 -3.301 -2.224
H 1.636 -3.254 -3.243
H 2.019 -3.756 -1.596
H -1.428 -0.065 3.797
H 0.378 -3.954 -2.223
C -0.634 1.754 1.056
C -0.961 3.031 1.519
H -0.452 -0.295 -2.293
H -1.708 4.176 3.170
C 2.145 -1.022 -1.738
H -0.517 -2.682 -0.284
H -0.495 5.976 -0.671
C 0.897 -1.901 -1.730
O -0.622 -1.717 2.107
H 2.546 -0.947 -2.749
H -2.012 2.207 4.640
O 0.024 -0.747 0.188
C -1.458 3.186 2.817
C -1.628 2.079 3.638
H 2.920 -1.443 -1.097
C -0.782 4.170 0.672
C -0.629 5.131 -0.042
H 1.123 -2.487 0.345
C -0.470 -0.729 1.432
H 1.920 -0.016 -1.386
C -1.305 0.810 3.176
C -0.807 0.649 1.884
H 0.181 -1.225 -3.654
H -1.079 -1.912 -2.626
H -0.247 1.628 0.056
C 0.371 -2.049 -0.313
C -0.179 -1.295 -2.628
SMILES: C#Cc1cccc(C(=O)OCC(C)(C)C)c1

34
C13H19NO
H 1.721 -0.289 -0.151
C 0.289 -1.714 -0.470
H 1.411 -4.785 0.414
H -1.666 -1.284 -1.224
H 2.597 3.681 0.746
C 0.143 0.758 -0.856
H 2.161 -2.441 0.303
C 0.839 1.901 1.860
H -1.046 3.837 1.507
C 1.551 3.992 0.708
H -1.526 2.437 0.534
H -3.151 -4.664 -0.806
N 0.784 -0.398 -0.496
H -3.518 -2.950 -1.030
H 1.869 1.538 1.904
C -2.810 -3.741 -1.270
H -2.830 -3.884 -2.351
O -0.998 0.794 -1.281
C 0.967 2.012 -0.656
H -1.001 3.916 -0.258
H 1.419 4.639 -0.160
C -0.828 3.268 0.602
C -1.425 -3.383 -0.808
H 0.649 2.471 2.770
C 0.735 -4.023 0.052
C 0.620 2.784 0.633
H 0.778 2.654 -1.517
H 1.341 4.580 1.602
C -0.554 -4.364 -0.344
H 0.172 1.039 1.858
H -0.883 -5.393 -0.290
C 1.159 -2.706 -0.010
C -1.002 -2.054 -0.870
H 2.034 1.772 -0.645
SMILES: Cc1cccc(NC(=O)CC(C)(C)C)c1

20
C6H9F3OSi
H 0.034 3.127 -0.971
C -0.557 -1.155 -1.201
H 0.477 1.574 3.251
H 0.406 -0.781 -1.509
H -1.148 1.982 -0.125
C 0.780 0.256 0.861
O -0.567 -0.209 1.009
Si 1.384 0.597 2.628
H 1.399 -0.663 3.393
H 1.391 -0.548 0.434
C -1.106 -0.903 -0.012
H 1.908 1.762 -0.252
F -2.490 -2.357 -1.805
H -2.091 -1.265 0.246
F -1.459 -1.268 -3.353
C -0.130 2.240 -0.378
C 0.894 1.484 0.013
H 2.749 1.149 2.540
C -1.280 -1.958 -2.215
F -0.596 -3.063 -2.553
SMILES: C=C[C@@H]([SiH3])O/C=C/C(F)(F)F

20
C6H9F3OSi
F 0.033 -0.152 -4.243
Si 0.683 1.732 2.054
C -0.369 0.347 1.293
H -0.184 -1.216 2.814
O -0.222 0.482 -0.126
H 2.067 1.580 1.580
C -1.027 -0.316 -2.182
H 0.133 3.042 1.666
H 1.047 -2.828 1.480
H -1.802 -0.814 -2.738
H -1.991 -0.573 -0.321
H 0.624 1.579 3.521
F 1.305 -0.336 -2.513
F 0.282 1.513 -2.900
C 0.067 -0.997 1.782
H -1.419 0.514 1.562
C 0.147 0.181 -2.950
C 0.747 -1.882 1.055
C -1.139 -0.175 -0.861
H 1.017 -1.680 0.028
SMILES: C=C[C@@H]([SiH3])O/C=C\C(F)(F)F